# Computed effects of one substituent (isolated molecules, 298.15 K, from a machine-learned potential, ±2 kJ/mol)

## Bond dissociation enthalpy

substituent: molecule, product, bond dissociation enthalpy (kJ/mol)
methoxy: COC(O)CB(O)O, COC([O])CB(O)O + [H], 442
H: OCCB(O)O, [O]CCB(O)O + [H], 442
phenoxy: OB(O)CC(O)Oc1ccccc1, [O]C(CB(O)O)Oc1ccccc1 + [H], 445
allyl: C=CCC(O)CB(O)O, C=CCC([O])CB(O)O + [H], 446
4-methoxyphenyl: COc1ccc(C(O)CB(O)O)cc1, COc1ccc(C([O])CB(O)O)cc1 + [H], 449
propynyl: CC#CC(O)CB(O)O, CC#CC([O])CB(O)O + [H], 452
hydroxymethyl: OCC(O)CB(O)O, [O]C(CO)CB(O)O + [H], 458
methoxycarbonyl: COC(=O)C(O)CB(O)O, COC(=O)C([O])CB(O)O + [H], 460

carbamoyl: NC(=O)CC(=O)CF, NC(=O)CC(=O)[CH]F + [H], 378
tert-butyl: CC(C)(C)CC(=O)CF, CC(C)(C)CC(=O)[CH]F + [H], 379
ethynyl: C#CCC(=O)CF, C#CCC(=O)[CH]F + [H], 380
bromo: O=C(CF)CBr, O=C([CH]F)CBr + [H], 380
acetamido: CC(=O)NCC(=O)CF, CC(=O)NCC(=O)[CH]F + [H], 380
H: CC(=O)CF, CC(=O)[CH]F + [H], 381
isopropyl: CC(C)CC(=O)CF, CC(C)CC(=O)[CH]F + [H], 381
cyano: N#CCC(=O)CF, N#CCC(=O)[CH]F + [H], 381
ethyl: CCCC(=O)CF, CCCC(=O)[CH]F + [H], 381
methyl: CCC(=O)CF, CCC(=O)[CH]F + [H], 381
cyclopropyl: O=C(CF)CC1CC1, O=C([CH]F)CC1CC1 + [H], 382
acetyl: CC(=O)CC(=O)CF, CC(=O)CC(=O)[CH]F + [H], 383

## Deprotonation enthalpy

substituent: molecule, product, deprotonation enthalpy (kJ/mol)
nitro: O=C(CBr)OC[N+](=O)[O-], O=C(CBr)O[CH-][N+](=O)[O-], 1439
formyl: O=CCOC(=O)CBr, O=C[CH-]OC(=O)CBr, 1451
acetyl: CC(=O)COC(=O)CBr, CC(=O)[CH-]OC(=O)CBr, 1487
methylsulfonyl: CS(=O)(=O)COC(=O)CBr, CS(=O)(=O)[CH-]OC(=O)CBr, 1497
carboxy: O=C(O)COC(=O)CBr, O=C(O)[CH-]OC(=O)CBr, 1497
cyano: N#CCOC(=O)CBr, N#C[CH-]OC(=O)CBr, 1500
methoxycarbonyl: COC(=O)COC(=O)CBr, COC(=O)[CH-]OC(=O)CBr, 1502
carbamoyl: NC(=O)COC(=O)CBr, NC(=O)[CH-]OC(=O)CBr, 1527